**Isomers (calculated, isolated molecules, 298.15 K)**

C6H7FO3 (±0.009 eV):

isomer: relative enthalpy (eV)
COC(=O)CC(=O)/C=C/F: 0.000
COC(=O)CC(=O)/C=C\F: 0.031

C10H12FNO2 (±0.01 eV):

COCC/C(=N\O)c1ccc(F)cc1: 0.000
COCC/C(=N/O)c1ccc(F)cc1: 0.116

C5H11NO2S (±0.008 eV):

CS(=O)(=O)/C=C/CCN: 0.000
CS(=O)(=O)/C=C\CCN: 0.070

C12H8N6O3 (±0.04 eV):

O=C(NC(=O)c1cnncn1)Nc1cccc2ncoc12: 0.000
O=C(Nc1ccncc1Oc1ncccn1)c1cnon1: 2.177
O=C(Nc1ccncn1)c1ccnc2onc(/C=N/O)c12: 2.249
CCC(=O)c1noc(C(=O)c2ncnc3cnncc23)n1: 2.814
N#CC(/C=N/O)=C(\OC(=O)c1ccccc1)c1nnn[nH]1: 3.251

C8H16O2 (±0.009 eV):

CC(C)(C)[C@H]1C[C@@H](O)CO1: 0.000
CC(C)(C)[C@H]1C[C@H](O)CO1: 0.025

C14H16N2O (±0.012 eV):

C=C[C@H](OC/C=C/CC#N)c1ccc(N)cc1: 0.000
C=C[C@H](OC/C=C\CC#N)c1ccc(N)cc1: 0.114